## Calculated bond dissociation enthalpies (gas phase, 298.15 K, ±0.5 kcal/mol)

### CP(C)c1ccoc1

bond: radicals formed | bond dissociation enthalpy (kcal/mol)
C-P: [CH3] + C[P]c1ccoc1 | 71.0
C-P: C[P]C + [c]1ccoc1 | 94.2
C-H: [CH2]P(C)c1ccoc1 + [H] | 97.6
C-H: CP(C)c1[c]coc1 + [H] | 119.5
C-H: CP(C)c1c[c]oc1 + [H] | 119.2
C-H: CP(C)c1[c]occ1 + [H] | 120.1

### C=NCC#CC

C-N: C=[N] + [CH2]C#CC | 59.3
C-C: [CH2]N=C + [C]#CC | 109.5
C-C: [C]#CCN=C + [CH3] | 125.8
C-H: [CH]=NCC#CC + [H] | 97.4
C-H: C=N[CH]C#CC + [H] | 78.8
C-H: [CH2]C#CCN=C + [H] | 91.0

### CC#CCC(=O)CC(O)c1ccccc1

C-C: [CH3] + [C]#CCC(=O)CC(O)c1ccccc1 | 126.5
C-C: [C]#CC + [CH2]C(=O)CC(O)c1ccccc1 | 117.6
C-C: [CH2]C#CC + O=[C]CC(O)c1ccccc1 | 72.8
C-C: CC#CC[C]=O + [CH2]C(O)c1ccccc1 | 88.3
C-C: [CH2]C(=O)CC#CC + O[CH]c1ccccc1 | 71.3
C-O: CC#CCC(=O)C[CH]c1ccccc1 + [OH] | 85.0
C-C: CC#CCC(=O)C[CH]O + [c]1ccccc1 | 98.9
C-H: [CH2]C#CCC(=O)CC(O)c1ccccc1 + [H] | 91.4
C-H: CC#C[CH]C(=O)CC(O)c1ccccc1 + [H] | 83.8
C-H: CC#CCC(=O)[CH]C(O)c1ccccc1 + [H] | 94.0
C-H: CC#CCC(=O)C[C](O)c1ccccc1 + [H] | 81.9
O-H: CC#CCC(=O)CC([O])c1ccccc1 + [H] | 108.9
C-H: CC#CCC(=O)CC(O)c1[c]cccc1 + [H] | 112.1
C-H: CC#CCC(=O)CC(O)c1c[c]ccc1 + [H] | 112.6
C-H: CC#CCC(=O)CC(O)c1cc[c]cc1 + [H] | 112.9

### C=CCOc1cccc(-c2ccccc2)c1

C-C: [CH]=C + [CH2]Oc1cccc(-c2ccccc2)c1 | 97.9
C-O: [CH2]C=C + [O]c1cccc(-c2ccccc2)c1 | 51.8
C-O: C=CC[O] + [c]1cccc(-c2ccccc2)c1 | 101.9
C-C: C=CCOc1c[c]ccc1 + [c]1ccccc1 | 117.8
C-H: [CH]=CCOc1cccc(-c2ccccc2)c1 + [H] | 111.6
C-H: C=[C]COc1cccc(-c2ccccc2)c1 + [H] | 108.6
C-H: C=C[CH]Oc1cccc(-c2ccccc2)c1 + [H] | 81.8
C-H: C=CCOc1[c]ccc(-c2ccccc2)c1 + [H] | 112.9
C-H: C=CCOc1c[c]cc(-c2ccccc2)c1 + [H] | 112.5
C-H: C=CCOc1cc[c]c(-c2ccccc2)c1 + [H] | 113.6
C-H: C=CCOc1cccc(-c2[c]cccc2)c1 + [H] | 112.3
C-H: C=CCOc1cccc(-c2c[c]ccc2)c1 + [H] | 112.5
C-H: C=CCOc1cccc(-c2cc[c]cc2)c1 + [H] | 112.9
C-H: C=CCOc1[c]c(-c2ccccc2)ccc1 + [H] | 112.4

### FCCOCF

C-F: [F] + [CH2]COCF | 112.6
C-C: [CH2]F + [CH2]OCF | 89.9
C-O: [CH2]CF + [O]CF | 84.0
C-O: [O]CCF + [CH2]F | 94.7
C-F: [CH2]OCCF + [F] | 116.2
C-H: F[CH]COCF + [H] | 100.3
C-H: FC[CH]OCF + [H] | 96.4
C-H: F[CH]OCCF + [H] | 99.4

### CC(C)(C)C=CC(O)c1ccco1

C-C: [CH3] + C[C](C)C=CC(O)c1ccco1 | 73.4
C-C: C[C](C)C + [CH]=CC(O)c1ccco1 | 98.9
C-C: [CH]=CC(C)(C)C + O[CH]c1ccco1 | 82.6
C-O: CC(C)(C)C=C[CH]c1ccco1 + [OH] | 69.7
C-C: CC(C)(C)C=C[CH]O + [c]1ccco1 | 92.7
C-H: [CH2]C(C)(C)C=CC(O)c1ccco1 + [H] | 102.7
C-H: CC(C)(C)[C]=CC(O)c1ccco1 + [H] | 108.5
C-H: CC(C)(C)C=[C]C(O)c1ccco1 + [H] | 109.5
C-H: CC(C)(C)C=C[C](O)c1ccco1 + [H] | 73.4
O-H: CC(C)(C)C=CC([O])c1ccco1 + [H] | 106.7
C-H: CC(C)(C)C=CC(O)c1[c]cco1 + [H] | 120.2
C-H: CC(C)(C)C=CC(O)c1c[c]co1 + [H] | 119.8
C-H: CC(C)(C)C=CC(O)c1cc[c]o1 + [H] | 119.7